# Conformers of COC(=O)[C@H]1C=C[C@H](c2ccc(C)cc2)C=C1, calculated (gas phase, atoms numbered as in the SMILES, hydrogens last, machine-learned potential, ±0.4 kJ/mol)

conformer  shape                                                 ΔE (kJ/mol)
1          C1-O2-C3-O4 -1°; O2-C3-C5-C6 174°; C7-C8-C9-C10 -58°  0.00
2          C1-O2-C3-O4 2°; O2-C3-C5-C6 65°; C7-C8-C9-C10 118°    0.14
3          C1-O2-C3-O4 0°; O2-C3-C5-C6 -96°; C7-C8-C9-C10 120°   2.45